Tautomeric equilibria (calculated, gas phase, 298.15 K, machine-learned potential, ±1.9 kJ/mol):

| tautomer A | tautomer B | ΔH (A to B) (kJ/mol) | ΔG (A to B) (kJ/mol) |
| --- | --- | --- | --- |
| CN(C)C1=NC=CCC1=S | CN(C)c1ncccc1S | -106 | -102 |